**Geometry and vibrations, computed (isolated molecules, Å, at the energy minimum)**

SCCc1cccc(Br)c1, C8H9BrS:

19
SCCc1cccc(Br)c1 C8H9BrS
S 1.29 0.07 -2.78
C 0.29 1.38 -2.03
C -0.92 0.87 -1.25
C -0.52 0.09 -0.03
C -0.59 -1.30 -0.00
C -0.18 -2.01 1.12
C 0.31 -1.35 2.24
C 0.38 0.04 2.21
Br 1.04 0.97 3.72
C -0.03 0.76 1.09
H 1.65 -0.52 -1.64
H 0.92 2.01 -1.40
H -0.05 1.99 -2.88
H -1.53 0.25 -1.90
H -1.52 1.73 -0.95
H -0.97 -1.83 -0.86
H -0.24 -3.09 1.13
H 0.63 -1.89 3.12
H 0.03 1.84 1.10

Vibrational wavenumbers, cm⁻¹: 26, 70, 128, 163, 195, 234, 272, 317, 371, 389, 444, 512, 592, 672, 684, 704, 761, 798, 848, 899, 919, 957, 994, 1002, 1015, 1041, 1096, 1114, 1168, 1187, 1230, 1243, 1302, 1330, 1333, 1369, 1459, 1474, 1487, 1512, 1617, 1643, 2700, 3037, 3062, 3097, 3119, 3185, 3187, 3200, 3216
Zero-point energy: 385 kJ/mol
Entropy at 298.15 K (vibrations below 60 cm^-1 counted as 60): 425.4 J/(mol K)
Rotational constants (GHz): 1.585, 0.355, 0.324

Sc1cccc(CCBr)c1, C8H9BrS:

19
Sc1cccc(CCBr)c1 C8H9BrS
S -2.25 -2.67 -0.94
C -0.81 -1.78 -0.46
C 0.31 -2.39 0.09
C 1.41 -1.62 0.45
C 1.40 -0.24 0.26
C 0.28 0.38 -0.29
C 0.23 1.87 -0.46
C -0.38 2.51 0.78
Br -0.47 4.45 0.59
C -0.82 -0.40 -0.64
H -1.78 -3.89 -0.64
H 0.33 -3.46 0.24
H 2.28 -2.10 0.87
H 2.26 0.35 0.53
H 1.24 2.27 -0.61
H -0.36 2.14 -1.33
H -1.40 2.17 0.95
H 0.22 2.32 1.67
H -1.69 0.08 -1.08

Vibrational wavenumbers, cm⁻¹: 29, 72, 76, 105, 181, 185, 231, 265, 380, 415, 442, 542, 565, 674, 696, 728, 763, 797, 880, 898, 909, 940, 985, 989, 1016, 1062, 1106, 1122, 1145, 1191, 1231, 1248, 1292, 1322, 1344, 1351, 1461, 1486, 1501, 1517, 1624, 1643, 2718, 3060, 3099, 3110, 3165, 3168, 3177, 3185, 3203
Zero-point energy: 385 kJ/mol
Entropy at 298.15 K (vibrations below 60 cm^-1 counted as 60): 438.7 J/(mol K)
Rotational constants (GHz): 1.924, 0.266, 0.239